# Bond dissociation enthalpy by substituent (calculated, gas phase, 298.15 K, ±3 kJ/mol)

substituent	molecule	product	bond dissociation enthalpy (kJ/mol)
4-nitrophenyl	C=CC(OC(C)=O)c1ccc([N+](=O)[O-])cc1	C=C[CH]c1ccc([N+](=O)[O-])cc1 + CC([O])=O	277
cyclopropyl	C=CC(OC(C)=O)C1CC1	C=C[CH]C1CC1 + CC([O])=O	308
methoxymethyl	C=CC(COC)OC(C)=O	C=C[CH]COC + CC([O])=O	315
4-cyanophenyl	C=CC(OC(C)=O)c1ccc(C#N)cc1	C=C[CH]c1ccc(C#N)cc1 + CC([O])=O	277
chloromethyl	C=CC(CCl)OC(C)=O	C=C[CH]CCl + CC([O])=O	312
carboxymethyl	C=CC(CC(=O)O)OC(C)=O	C=C[CH]CC(=O)O + CC([O])=O	312
2-furyl	C=CC(OC(C)=O)c1ccco1	C=C[CH]c1ccco1 + CC([O])=O	263
amino	C=CC(N)OC(C)=O	C=C[CH]N + CC([O])=O	308

substituent	molecule	product	bond dissociation enthalpy (kJ/mol)
methoxy	COC(NC(=O)c1ccccc1)C(C)=O	COC([NH])C(C)=O + O=[C]c1ccccc1	413
formyl	CC(=O)C(C=O)NC(=O)c1ccccc1	CC(=O)C([NH])C=O + O=[C]c1ccccc1	412
acetamido	CC(=O)NC(NC(=O)c1ccccc1)C(C)=O	CC(=O)NC([NH])C(C)=O + O=[C]c1ccccc1	411
trifluoromethyl	CC(=O)C(NC(=O)c1ccccc1)C(F)(F)F	CC(=O)C([NH])C(F)(F)F + O=[C]c1ccccc1	411
acetoxy	CC(=O)OC(NC(=O)c1ccccc1)C(C)=O	CC(=O)OC([NH])C(C)=O + O=[C]c1ccccc1	407
H	CC(=O)CNC(=O)c1ccccc1	CC(=O)C[NH] + O=[C]c1ccccc1	408
isopropyl	CC(=O)C(NC(=O)c1ccccc1)C(C)C	CC(=O)C([NH])C(C)C + O=[C]c1ccccc1	411
acetyl	CC(=O)C(NC(=O)c1ccccc1)C(C)=O	CC(=O)C([NH])C(C)=O + O=[C]c1ccccc1	412

substituent	molecule	product	bond dissociation enthalpy (kJ/mol)
tert-butyl	CC(C)(C)C1CCN(S)CC1	CC(C)(C)C1[CH]CN(S)CC1 + [H]	418
ethyl	CCC1CCN(S)CC1	CCC1[CH]CN(S)CC1 + [H]	420
acetoxy	CC(=O)OC1CCN(S)CC1	CC(=O)OC1[CH]CN(S)CC1 + [H]	426
aminomethyl	NCC1CCN(S)CC1	NCC1[CH]CN(S)CC1 + [H]	420
carboxy	O=C(O)C1CCN(S)CC1	O=C(O)C1[CH]CN(S)CC1 + [H]	423
amino	NC1CCN(S)CC1	NC1[CH]CN(S)CC1 + [H]	422
methylsulfonyl	CS(=O)(=O)C1CCN(S)CC1	CS(=O)(=O)C1[CH]CN(S)CC1 + [H]	420
methyl	CC1CCN(S)CC1	CC1[CH]CN(S)CC1 + [H]	401